Electron affinities of radicals (computed, gas phase, 298.15 K, ±2 kJ/mol)

radical: anion, electron affinity (kJ/mol)
C=CCCC([CH]C#N)OC: C=CCCC([CH-]C#N)OC, 176